# Geometry of CCC(=O)/C=C/[C@@H](O)OC(C)=O, C8H12O4, computed (gas phase, Å, at the energy minimum)

24
CCC(=O)/C=C/[C@@H](O)OC(C)=O C8H12O4
C -0.489 -2.438 -3.676
O -0.970 -2.327 0.517
H -0.334 4.331 2.000
C 0.197 -0.271 0.411
H 1.644 2.064 1.396
H -1.470 -1.983 -3.796
H 0.921 3.786 3.095
H -1.134 -0.471 2.024
H 1.365 4.536 1.556
H 0.247 -1.748 -4.081
O -0.215 -1.503 -1.537
C 0.652 3.875 2.045
C -0.227 -2.662 -2.220
H -0.451 -3.386 -4.201
C -0.450 0.173 1.489
H 0.992 -2.209 -0.046
C -0.310 1.544 2.037
O -0.056 -3.736 -1.695
O -0.963 1.863 3.012
H 0.376 2.595 0.320
C 0.052 -1.658 -0.121
C 0.647 2.513 1.376
H -0.907 -3.247 0.237
H 0.881 0.358 -0.143

Rotational constants (GHz): 2.360, 0.338, 0.308